## Electron affinities of radicals (calculated, gas phase, 298.15 K, ±0.02 eV)

radical: anion; electron affinity (eV)
[NH]C(=O)c1nc(N)cs1: [NH-]C(=O)c1nc(N)cs1; 3.215
[NH]c1csc(C(N)=O)n1: [NH-]c1csc(C(N)=O)n1; 1.925
CS(=O)[CH]C(=O)F: CS(=O)[CH-]C(=O)F; 3.073